## Electron affinities of radicals (computed, gas phase, 298.15 K, ±0.02 eV)

radical              anion                 electron affinity (eV)
C#CCCC(O)C[NH]       C#CCCC(O)C[NH-]       1.474
C#CCCC([O])CN        C#CCCC([O-])CN        2.423
CCC[N]C(=O)NCCl      CCC[N-]C(=O)NCCl      2.888
[C]#Cc1ccc(C(C)C)o1  [C-]#Cc1ccc(C(C)C)o1  2.925
[C]#CCCC(O)CN        [C-]#CCCC(O)CN        3.319